Computed molecules in contact (isolated molecules, best geometry found, against the relaxed molecules far apart, machine-learned potential, ±0.1 kcal/mol)

pair,binding energy (kcal/mol)
C1C[C@@H]2C[C@@H]2C1 with formamide (NC=O),4.0
C1=CC1[C@@H]1CO1 with trimethylamine (CN(C)C),4.5
C=C(O)CC with 2-pyridone (O=c1cccc[nH]1),12.8